**Bonds broken and formed, calculated (isolated molecules, 298.15 K, bond dissociation enthalpies in kJ/mol, machine-learned potential, ±2 kJ/mol)**

COCCN(C=O)Cc1ccc(F)cc1 + hydrogen, [H][H] → O=CN(CCO)Cc1ccc(F)cc1 + methane, C
Broken: O-C in COCCN(C=O)Cc1ccc(F)cc1 351.6, H-H in hydrogen, [H][H] 435.4
Formed: O-H in O=CN(CCO)Cc1ccc(F)cc1 443.4, C-H in methane, C 438.0
ΔH = 787.0 - 881.4 = -94.4 kJ/mol

COCCCC1CC1 + methane, C → CCCOC + methylcyclopropane, CC1CC1
Broken: C-C in COCCCC1CC1 365.8, C-H in methane, C 438.0
Formed: C-C in CCCOC 378.0, C-H in methylcyclopropane, CC1CC1 412.2
ΔH = 803.8 - 790.2 = 13.6 kJ/mol